# Bonds broken and formed, calculated (gas phase, 298.15 K, bond dissociation enthalpies in kJ/mol, ±2 kJ/mol)

C=CN1CC(C(N)=O)CC1=O + O -> C=CN1CC(C(=O)O)CC1=O + N
Broken: C-N in C=CN1CC(C(N)=O)CC1=O 418.0, O-H in O 496.4
Formed: C-O in C=CN1CC(C(=O)O)CC1=O 459.7, N-H in N 448.6
ΔH = 914.4 - 908.3 = 6.1 kJ/mol